# Geometry, computed (isolated molecules, Å, at the energy minimum)

26
C9H9N3O2S3
H -3.9396 -0.2020 0.5153
N 1.0089 -2.0220 3.8510
C -0.8929 1.1562 -1.4409
S -0.4385 -1.3898 3.3932
C -1.1828 -1.3767 -1.6391
C 0.8777 -2.5416 1.5885
H 2.5526 -3.0570 2.9482
C -0.4123 -0.1143 -1.5098
H 1.3018 4.2868 -0.1114
O -3.2642 -0.7277 0.0805
C 1.2325 1.6509 -1.2306
H 1.4764 4.4494 -1.8717
H 1.2081 -2.9585 0.6517
H -0.7748 -2.0244 -2.4103
H -1.9410 1.4082 -1.4937
C 1.5868 -2.5926 2.8117
O -1.0964 -2.1926 -0.4472
S 1.3104 -0.0769 -1.3622
C -1.3220 -1.6002 0.7457
H -2.2195 -1.1468 -1.8649
N 0.0346 2.1589 -1.2906
H 2.8333 4.8887 -0.8005
C 1.9918 4.2161 -0.9458
C -0.3103 -1.8763 1.7608
S 2.7003 2.5644 -1.0271
N -2.3209 -0.8803 1.0992
SMILES: CSc1ncc(CO/C(=N\O)c2ccns2)s1